## Calculated isomers of C5H6N2 (gas phase, 298.15 K, from a machine-learned potential, ±0.3 kcal/mol)

| isomer | ΔH relative to the lowest isomer listed (kcal/mol) |
| --- | --- |
| N#CCCCC#N | 0.0 |
| C[C@H](C#N)CC#N | 0.9 |
| C=CC/N=C\C#N | 31.5 |
| CC#CCN=C=N | 47.0 |